Computed enthalpies of homolysis (isolated molecules, 298.15 K, some bonds left out, machine-learned potential, ±0.5 kcal/mol):

CC(=O)NC(CC(C)C)C(=O)NCCl:

bond  radicals formed                                       enthalpy of homolysis (kcal/mol)
C-C   methyl radical, [CH3] + CC(C)CC(N[C]=O)C(=O)NCCl      91.3
C-N   acetyl radical, C[C]=O + CC(C)CC([NH])C(=O)NCCl       96.4
C-N   CC([NH])=O + CC(C)C[CH]C(=O)NCCl                      91.5
C-C   CC(=O)N[CH]C(=O)NCCl + [CH2]C(C)C                     77.5
C-C   [CH2]C(NC(C)=O)C(=O)NCCl + isopropyl radical, C[CH]C  87.2
C-C   C[CH]CC(NC(C)=O)C(=O)NCCl + methyl radical, [CH3]     87.7
C-C   CC(=O)N[CH]CC(C)C + O=[C]NCCl                         84.4
C-N   CC(=O)NC([C]=O)CC(C)C + [NH]CCl                       98.4
C-N   CC(=O)NC(CC(C)C)C([NH])=O + [CH2]Cl                   95.8
C-Cl  [CH2]NC(=O)C(CC(C)C)NC(C)=O + chlorine atom, [Cl]     77.0
C-H   [CH2]C(=O)NC(CC(C)C)C(=O)NCCl + hydrogen atom, [H]    98.7
N-H   CC(=O)[N]C(CC(C)C)C(=O)NCCl + hydrogen atom, [H]      109.4
C-H   CC(=O)N[C](CC(C)C)C(=O)NCCl + hydrogen atom, [H]      89.7
C-H   CC(=O)NC([CH]C(C)C)C(=O)NCCl + hydrogen atom, [H]     100.2
C-H   C[C](C)CC(NC(C)=O)C(=O)NCCl + hydrogen atom, [H]      95.2
C-H   [CH2]C(C)CC(NC(C)=O)C(=O)NCCl + hydrogen atom, [H]    101.1
N-H   CC(=O)NC(CC(C)C)C(=O)[N]CCl + hydrogen atom, [H]      110.0
C-H   CC(=O)NC(CC(C)C)C(=O)N[CH]Cl + hydrogen atom, [H]     93.8

C=CSC(S)C=C:

bond  radicals formed                       enthalpy of homolysis (kcal/mol)
C-S   vinyl radical, [CH]=C + C=CC([S])S    83.8
C-S   C=C[S] + C=C[CH]S                     49.0
C-S   C=C[CH]SC=C + sulfanyl radical, [SH]  55.5
C-C   C=CS[CH]S + vinyl radical, [CH]=C     89.9
C-H   C=[C]SC(S)C=C + hydrogen atom, [H]    103.8
C-H   C=CS[C](S)C=C + hydrogen atom, [H]    78.1
S-H   C=CSC([S])C=C + hydrogen atom, [H]    85.1
C-H   C=[C]C(S)SC=C + hydrogen atom, [H]    108.9
C-H   [CH]=CC(S)SC=C + hydrogen atom, [H]   111.7

Cc1ccc(C=O)o1:

bond  radicals formed                         enthalpy of homolysis (kcal/mol)
C-C   methyl radical, [CH3] + O=Cc1cc[c]o1    113.5
C-C   Cc1cc[c]o1 + formyl radical, [CH]=O     107.0
C-H   [CH2]c1ccc(C=O)o1 + hydrogen atom, [H]  86.0
C-H   Cc1[c]cc(C=O)o1 + hydrogen atom, [H]    120.0
C-H   Cc1c[c]c(C=O)o1 + hydrogen atom, [H]    120.3
C-H   Cc1ccc([C]=O)o1 + hydrogen atom, [H]    90.9

O=CC(=O)OC(F)(F)F:

bond  radicals formed                           enthalpy of homolysis (kcal/mol)
C-C   formyl radical, [CH]=O + O=[C]OC(F)(F)F   76.7
C-O   O=[C]C=O + [O]C(F)(F)F                    97.3
C-F   O=CC(=O)O[C](F)F + fluorine atom, [F]     127.0
C-H   O=[C]C(=O)OC(F)(F)F + hydrogen atom, [H]  90.6

CCC(C)(CC(N)=O)c1ccnn1CNc1cccc(O)c1:

bond  radicals formed                                                 enthalpy of homolysis (kcal/mol)
C-C   methyl radical, [CH3] + [CH2]C(C)(CC(N)=O)c1ccnn1CNc1cccc(O)c1  86.2
C-C   ethyl radical, [CH2]C + C[C](CC(N)=O)c1ccnn1CNc1cccc(O)c1       73.0
C-C   CC[C](CC(N)=O)c1ccnn1CNc1cccc(O)c1 + methyl radical, [CH3]      75.6
C-C   CC[C](C)c1ccnn1CNc1cccc(O)c1 + [CH2]C(N)=O                      74.4
C-C   [CH2]C(C)(CC)c1ccnn1CNc1cccc(O)c1 + N[C]=O                      87.5
C-N   CCC(C)(C[C]=O)c1ccnn1CNc1cccc(O)c1 + amino radical, [NH2]       100.9
C-C   CC[C](C)CC(N)=O + Oc1cccc(NCn2[c]ccn2)c1                        106.2
C-N   CCC(C)(CC(N)=O)C1=CC=N[N]1 + [CH2]Nc1cccc(O)c1                  82.2
C-N   [CH2]n1nccc1C(C)(CC)CC(N)=O + [NH]c1cccc(O)c1                   69.3
C-N   CCC(C)(CC(N)=O)c1ccnn1C[NH] + Oc1c[c]ccc1                       101.5
C-O   CCC(C)(CC(N)=O)c1ccnn1CNc1c[c]ccc1 + hydroxyl radical, [OH]     111.4
C-H   [CH2]CC(C)(CC(N)=O)c1ccnn1CNc1cccc(O)c1 + hydrogen atom, [H]    100.8
C-H   C[CH]C(C)(CC(N)=O)c1ccnn1CNc1cccc(O)c1 + hydrogen atom, [H]     96.2
C-H   [CH2]C(CC)(CC(N)=O)c1ccnn1CNc1cccc(O)c1 + hydrogen atom, [H]    100.6
C-H   CCC(C)([CH]C(N)=O)c1ccnn1CNc1cccc(O)c1 + hydrogen atom, [H]     94.2
N-H   CCC(C)(CC([NH])=O)c1ccnn1CNc1cccc(O)c1 + hydrogen atom, [H]     113.1
C-H   CCC(C)(CC(N)=O)c1[c]cnn1CNc1cccc(O)c1 + hydrogen atom, [H]      118.7
C-H   CCC(C)(CC(N)=O)c1c[c]nn1CNc1cccc(O)c1 + hydrogen atom, [H]      116.9
C-H   CCC(C)(CC(N)=O)c1ccnn1[CH]Nc1cccc(O)c1 + hydrogen atom, [H]     87.9
N-H   CCC(C)(CC(N)=O)c1ccnn1C[N]c1cccc(O)c1 + hydrogen atom, [H]      86.3
C-H   CCC(C)(CC(N)=O)c1ccnn1CNc1[c]ccc(O)c1 + hydrogen atom, [H]      114.5
C-H   CCC(C)(CC(N)=O)c1ccnn1CNc1c[c]cc(O)c1 + hydrogen atom, [H]      112.4
C-H   CCC(C)(CC(N)=O)c1ccnn1CNc1cc[c]c(O)c1 + hydrogen atom, [H]      114.1
O-H   CCC(C)(CC(N)=O)c1ccnn1CNc1cccc([O])c1 + hydrogen atom, [H]      86.9
C-H   CCC(C)(CC(N)=O)c1ccnn1CNc1[c]c(O)ccc1 + hydrogen atom, [H]      114.2

O=C(Cc1ccc(Cl)cc1)Oc1ccccc1:

bond  radicals formed                                      enthalpy of homolysis (kcal/mol)
C-C   [CH2]C(=O)Oc1ccccc1 + Clc1cc[c]cc1                   99.2
C-Cl  O=C(Cc1cc[c]cc1)Oc1ccccc1 + chlorine atom, [Cl]      97.0
C-O   O=[C]Cc1ccc(Cl)cc1 + phenoxy radical, [O]c1ccccc1    76.5
C-O   [O]C(=O)Cc1ccc(Cl)cc1 + phenyl radical, [c]1ccccc1   100.7
C-H   O=C([CH]c1ccc(Cl)cc1)Oc1ccccc1 + hydrogen atom, [H]  87.8
C-H   O=C(Cc1[c]cc(Cl)cc1)Oc1ccccc1 + hydrogen atom, [H]   113.3
C-H   O=C(Cc1c[c]c(Cl)cc1)Oc1ccccc1 + hydrogen atom, [H]   114.5
C-H   O=C(Cc1ccc(Cl)cc1)Oc1[c]cccc1 + hydrogen atom, [H]   114.1
C-H   O=C(Cc1ccc(Cl)cc1)Oc1c[c]ccc1 + hydrogen atom, [H]   113.0
C-H   O=C(Cc1ccc(Cl)cc1)Oc1cc[c]cc1 + hydrogen atom, [H]   113.4

C=CCCCCCSC:

bond  radicals formed                       enthalpy of homolysis (kcal/mol)
C-C   vinyl radical, [CH]=C + [CH2]CCCCSC   100.2
C-C   allyl radical, [CH2]C=C + [CH2]CCCSC  74.5
C-C   [CH2]CC=C + [CH2]CCSC                 89.1
C-C   [CH2]CCC=C + [CH2]CSC                 88.0
C-C   [CH2]CCCC=C + [CH2]SC                 81.4
C-S   [CH2]CCCCC=C + C[S]                   72.7
C-S   C=CCCCCC[S] + methyl radical, [CH3]   73.0
C-H   [CH]=CCCCCCSC + hydrogen atom, [H]    111.1
C-H   C=[C]CCCCCSC + hydrogen atom, [H]     107.7
C-H   C=C[CH]CCCCSC + hydrogen atom, [H]    85.5
C-H   C=CC[CH]CCCSC + hydrogen atom, [H]    99.0
C-H   C=CCC[CH]CCSC + hydrogen atom, [H]    98.9
C-H   C=CCCC[CH]CSC + hydrogen atom, [H]    97.4
C-H   C=CCCCC[CH]SC + hydrogen atom, [H]    92.6
C-H   [CH2]SCCCCCC=C + hydrogen atom, [H]   93.2

CC(=O)OCCCCCF:

bond  radicals formed                         enthalpy of homolysis (kcal/mol)
C-C   methyl radical, [CH3] + O=[C]OCCCCCF    94.0
C-O   acetyl radical, C[C]=O + [O]CCCCCF      99.5
C-O   CC([O])=O + [CH2]CCCCF                  89.1
C-C   [CH2]OC(C)=O + [CH2]CCCF                89.3
C-C   [CH2]COC(C)=O + [CH2]CCF                90.2
C-C   [CH2]CCOC(C)=O + [CH2]CF                90.2
C-C   [CH2]CCCOC(C)=O + [CH2]F                91.8
C-F   [CH2]CCCCOC(C)=O + fluorine atom, [F]   113.2
C-H   [CH2]C(=O)OCCCCCF + hydrogen atom, [H]  98.5
C-H   CC(=O)O[CH]CCCCF + hydrogen atom, [H]   97.9
C-H   CC(=O)OC[CH]CCCF + hydrogen atom, [H]   99.5
C-H   CC(=O)OCC[CH]CCF + hydrogen atom, [H]   99.4
C-H   CC(=O)OCCC[CH]CF + hydrogen atom, [H]   100.0
C-H   CC(=O)OCCCC[CH]F + hydrogen atom, [H]   99.7